## Computed heats of reaction (gas phase, 298.15 K, ±0.02 eV)

reaction                                 ΔH (eV)  ΔG (eV)
O=COC(F)(F)F + OO → O=C(O)OC(F)(F)F + O  -3.515   -3.457
O=COC(F)(F)F + O → O=CO + OC(F)(F)F      -0.337   -0.400